Heats of reaction (computed, gas phase, 298.15 K, machine-learned potential, ±3 kJ/mol):

{"reaction": "CCc1cscc1C + ClCl -> CCc1c(C)csc1Cl + Cl", "type": "chlorination of the aromatic ring", "delta_h_kj_per_mol": -112.0, "delta_g_kj_per_mol": -110.2}
{"reaction": "CCc1cscc1C + C -> CC + Cc1cscc1C", "type": "exchange of groups with methane", "delta_h_kj_per_mol": 8.7, "delta_g_kj_per_mol": 6.6}
{"reaction": "CCc1cscc1C + O[N+](=O)[O-] -> CCc1c(C)csc1[N+](=O)[O-] + O", "type": "nitration of the aromatic ring with nitric acid", "delta_h_kj_per_mol": -115.7, "delta_g_kj_per_mol": -108.3}
{"reaction": "CCc1cscc1C + ClCl -> CCc1csc(Cl)c1C + Cl", "type": "chlorination of the aromatic ring", "delta_h_kj_per_mol": -110.5, "delta_g_kj_per_mol": -109.6}
{"reaction": "CCc1cscc1C + O[N+](=O)[O-] -> CCc1csc([N+](=O)[O-])c1C + O", "type": "nitration of the aromatic ring with nitric acid", "delta_h_kj_per_mol": -114.4, "delta_g_kj_per_mol": -107.2}
{"reaction": "CCc1cscc1C + ClCl -> Cc1cscc1C(C)Cl + Cl", "type": "chlorination of a saturated carbon", "delta_h_kj_per_mol": -128.4, "delta_g_kj_per_mol": -124.5}
{"reaction": "CCc1cscc1C + ClCl -> Cc1cscc1CCCl + Cl", "type": "chlorination of a saturated carbon", "delta_h_kj_per_mol": -121.3, "delta_g_kj_per_mol": -119.8}